Conformers (computed, isolated molecules, atoms numbered as in the SMILES, hydrogens last, ±0.1 kcal/mol)

c1ccc(OCC2CCCCCCC2)nc1:

conformer: shape | energy above the lowest (kcal/mol)
1: C3-C4-O5-C6 -179°; C4-O5-C6-C7 -179°; O5-C6-C7-C8 -172° | 0.00
2: C3-C4-O5-C6 179°; C4-O5-C6-C7 177°; O5-C6-C7-C8 170° | 0.30
3: C3-C4-O5-C6 -178°; C4-O5-C6-C7 179°; O5-C6-C7-C8 61° | 0.51
4: C3-C4-O5-C6 -176°; C4-O5-C6-C7 80°; O5-C6-C7-C8 -175° | 1.49
5: C3-C4-O5-C6 180°; C4-O5-C6-C7 180°; O5-C6-C7-C8 169° | 1.61

c1ccc(OC[C@@H]2CCCCSCO2)cc1:

1: C3-C4-O5-C6 -177°; C4-O5-C6-C7 77°; O5-C6-C7-C8 -176° | 0.00
2: C3-C4-O5-C6 -3°; C4-O5-C6-C7 -175°; O5-C6-C7-C8 -171° | 0.56
3: C3-C4-O5-C6 179°; C4-O5-C6-C7 -77°; O5-C6-C7-C8 -62° | 1.48
4: C3-C4-O5-C6 0°; C4-O5-C6-C7 179°; O5-C6-C7-C8 55° | 1.55
5: C3-C4-O5-C6 0°; C4-O5-C6-C7 -179°; O5-C6-C7-C8 55° | 2.45

c1ccc(OC[C@@H]2CCN[C@H]3CCCC[C@@H]23)cc1:

1: C3-C4-O5-C6 -177°; C4-O5-C6-C7 178°; O5-C6-C7-C8 -60°; C6 on C7 axial; C12 on C11 equatorial; C15 on C16 axial; N10 on C11 axial; C7 on C16 equatorial | 0.00
2: C3-C4-O5-C6 5°; C4-O5-C6-C7 77°; O5-C6-C7-C8 -177°; C6 on C7 axial; C12 on C11 equatorial; C15 on C16 axial; N10 on C11 axial; C7 on C16 equatorial | 0.80
3: C3-C4-O5-C6 12°; C4-O5-C6-C7 74°; O5-C6-C7-C8 -176°; C6 on C7 axial; C12 on C11 equatorial; C15 on C16 axial; N10 on C11 axial; C7 on C16 equatorial | 1.94
4: C3-C4-O5-C6 152°; C4-O5-C6-C7 -101°; O5-C6-C7-C8 -173°; C6 on C7 axial; C12 on C11 equatorial; C15 on C16 axial; N10 on C11 axial; C7 on C16 equatorial | 2.07
5: C3-C4-O5-C6 102°; C4-O5-C6-C7 -172°; O5-C6-C7-C8 -175°; C6 on C7 axial; C12 on C11 equatorial; C15 on C16 axial; N10 on C11 axial; C7 on C16 equatorial | 2.75

c1ccc(OC[C@@H]2CCN[C@H]3CCCC[C@H]23)cc1:

1: C3-C4-O5-C6 -3°; C4-O5-C6-C7 -175°; O5-C6-C7-C8 -172° | 0.00
2: C3-C4-O5-C6 2°; C4-O5-C6-C7 177°; O5-C6-C7-C8 -62° | 0.31
3: C3-C4-O5-C6 -177°; C4-O5-C6-C7 176°; O5-C6-C7-C8 54° | 0.47
4: C3-C4-O5-C6 0°; C4-O5-C6-C7 -179°; O5-C6-C7-C8 -53° | 1.37

c1ccc(OC[C@@H]2CCOC2)nc1:

1: C3-C4-O5-C6 179°; C4-O5-C6-C7 -177°; O5-C6-C7-C8 -178° | 0.00
2: C3-C4-O5-C6 178°; C4-O5-C6-C7 81°; O5-C6-C7-C8 176° | 0.03
3: C3-C4-O5-C6 -179°; C4-O5-C6-C7 179°; O5-C6-C7-C8 178° | 0.73
4: C3-C4-O5-C6 180°; C4-O5-C6-C7 -180°; O5-C6-C7-C8 -65° | 0.88
5: C3-C4-O5-C6 -179°; C4-O5-C6-C7 81°; O5-C6-C7-C8 173° | 0.98

c1ccc(OC[C@@H]2CCOCO2)cc1:

1: C3-C4-O5-C6 1°; C4-O5-C6-C7 179°; O5-C6-C7-C8 -63°; C6 on C7 equatorial | 0.00
2: C3-C4-O5-C6 176°; C4-O5-C6-C7 -79°; O5-C6-C7-C8 -62°; C6 on C7 equatorial | 0.88
3: C3-C4-O5-C6 178°; C4-O5-C6-C7 -176°; O5-C6-C7-C8 -169°; C6 on C7 equatorial | 0.93
4: C3-C4-O5-C6 -1°; C4-O5-C6-C7 -178°; O5-C6-C7-C8 51°; C6 on C7 equatorial | 1.31
5: C3-C4-O5-C6 3°; C4-O5-C6-C7 78°; O5-C6-C7-C8 -169°; C6 on C7 equatorial | 1.78